# Bond dissociation enthalpies, computed (isolated molecules, 298.15 K, ±2 kJ/mol)

## N#Cc1ccc(-c2ccc(F)cc2)s1

bond: radicals formed | bond dissociation enthalpy (kJ/mol)
C-C: [C]#N + Fc1ccc(-c2cc[c]s2)cc1 | 574
C-F: N#Cc1ccc(-c2cc[c]cc2)s1 + [F] | 530
C-C: N#Cc1cc[c]s1 + Fc1cc[c]cc1 | 520
C-H: N#Cc1[c]cc(-c2ccc(F)cc2)s1 + [H] | 490
C-H: N#Cc1c[c]c(-c2ccc(F)cc2)s1 + [H] | 485
C-H: N#Cc1ccc(-c2c[c]c(F)cc2)s1 + [H] | 484
C-H: N#Cc1ccc(-c2[c]cc(F)cc2)s1 + [H] | 473

## CSc1coc(S(C)(=O)=O)n1

C-H: CSc1[c]oc(S(C)(=O)=O)n1 + [H] | 514
C-H: [CH2]S(=O)(=O)c1nc(SC)co1 + [H] | 440
C-H: [CH2]Sc1coc(S(C)(=O)=O)n1 + [H] | 401
C-S: C[S] + CS(=O)(=O)c1n[c]co1 | 389
C-S: CSc1co[c]n1 + C[S](=O)=O | 335
C-S: CSc1coc([S](=O)=O)n1 + [CH3] | 312
C-S: [CH3] + CS(=O)(=O)c1nc([S])co1 | 282

## CN(C)CC(O)CS

O-H: CN(C)CC([O])CS + [H] | 442
C-O: CN(C)C[CH]CS + [OH] | 404
C-H: [CH2]N(C)CC(O)CS + [H] | 392
C-H: CN(C)CC(O)[CH]S + [H] | 392
C-H: CN(C)[CH]C(O)CS + [H] | 392
C-H: CN(C)C[C](O)CS + [H] | 385
S-H: CN(C)CC(O)C[S] + [H] | 366
C-N: C[N]C + [CH2]C(O)CS | 341
C-C: CN(C)C[CH]O + [CH2]S | 335
C-C: [CH2]N(C)C + O[CH]CS | 331
C-N: [CH3] + C[N]CC(O)CS | 329
C-S: [CH2]C(O)CN(C)C + [SH] | 320